Calculated vibrations (isolated molecules, harmonic)

N[C@@H]1N[C@@H]1[C@H]1CO1, C4H8N2O

Vibrational wavenumbers, cm⁻¹: 88, 160, 213, 258, 344, 444, 556, 591, 793, 818, 858, 872, 889, 953, 984, 1009, 1078, 1109, 1129, 1153, 1165, 1185, 1209, 1286, 1294, 1308, 1406, 1455, 1507, 1525, 1666, 3116, 3133, 3144, 3167, 3220, 3513, 3525, 3599
Zero-point energy: 3.454 eV
Entropy at 298.15 K (vibrations below 60 cm^-1 counted as 60): 341.4 J/(mol K)
Rotational constants (GHz): 5.432, 1.999, 1.766

N[C@@H]1N[C@H]1[C@@H]1CO1, C4H8N2O

Vibrational wavenumbers, cm⁻¹: 102, 160, 201, 252, 368, 412, 512, 598, 771, 818, 866, 893, 914, 946, 997, 1042, 1091, 1102, 1141, 1160, 1171, 1180, 1214, 1276, 1295, 1310, 1384, 1438, 1522, 1530, 1669, 3116, 3134, 3147, 3174, 3215, 3488, 3504, 3588
Zero-point energy: 3.453 eV
Entropy at 298.15 K (vibrations below 60 cm^-1 counted as 60): 341.3 J/(mol K)
Rotational constants (GHz): 5.906, 1.830, 1.668

N[C@@H]1N[C@H]1[C@H]1CO1, C4H8N2O

Vibrational wavenumbers, cm⁻¹: 98, 177, 203, 250, 330, 419, 508, 621, 765, 823, 872, 890, 909, 940, 1001, 1063, 1092, 1110, 1135, 1160, 1169, 1174, 1212, 1277, 1292, 1314, 1376, 1441, 1516, 1534, 1668, 3116, 3137, 3145, 3168, 3214, 3473, 3506, 3590
Zero-point energy: 3.452 eV
Entropy at 298.15 K (vibrations below 60 cm^-1 counted as 60): 340.9 J/(mol K)
Rotational constants (GHz): 7.877, 1.612, 1.587

N[C@@H]1N[C@@H]1CCl, C3H7ClN2

Vibrational wavenumbers, cm⁻¹: 68, 189, 244, 290, 359, 474, 561, 754, 790, 818, 865, 937, 978, 1048, 1069, 1160, 1182, 1218, 1248, 1281, 1298, 1313, 1415, 1476, 1487, 1658, 3104, 3131, 3164, 3180, 3485, 3509, 3596
Zero-point energy: 2.935 eV
Entropy at 298.15 K (vibrations below 60 cm^-1 counted as 60): 338.6 J/(mol K)
Rotational constants (GHz): 5.533, 1.809, 1.528